# Vibrations (computed, isolated molecules, harmonic)

## C=C[C@@H](COC)O/C=C/COC, C9H16O3

Frequencies (harmonic, cm-1): 32, 36, 71, 77, 85, 100, 116, 142, 199, 208, 230, 244, 262, 340, 355, 390, 428, 458, 498, 563, 626, 676, 828, 917, 938, 949, 958, 965, 982, 1014, 1023, 1032, 1109, 1113, 1150, 1172, 1178, 1186, 1191, 1214, 1227, 1230, 1273, 1287, 1301, 1318, 1331, 1363, 1398, 1407, 1422, 1452, 1475, 1479, 1494, 1499, 1500, 1504, 1517, 1522, 1698, 1726, 2982, 2988, 2991, 2998, 3002, 3033, 3056, 3060, 3097, 3136, 3141, 3158, 3159, 3170, 3183, 3259
Zero-point energy: 633.4 kJ/mol
Entropy at 298.15 K (vibrations below 60 cm^-1 counted as 60): 507.9 J/(mol K)
Rotational constants (GHz): 1.236, 0.524, 0.385

## CN(C)/C=C/[C@@H](S)C=O, C6H11NOS

Frequencies (harmonic, cm-1): 36, 61, 98, 124, 147, 228, 231, 260, 277, 306, 317, 343, 416, 462, 480, 614, 739, 804, 881, 901, 968, 1005, 1086, 1087, 1121, 1129, 1143, 1173, 1198, 1232, 1282, 1327, 1390, 1402, 1413, 1450, 1475, 1493, 1498, 1517, 1531, 1705, 1774, 2686, 2939, 2981, 2990, 3088, 3090, 3106, 3133, 3138, 3162, 3183
Zero-point energy: 428.4 kJ/mol
Entropy at 298.15 K (vibrations below 60 cm^-1 counted as 60): 437.9 J/(mol K)
Rotational constants (GHz): 2.247, 0.618, 0.542

## C=CCCN(C)C(=O)Cc1cccs1, C11H15NOS

Frequencies (harmonic, cm-1): 11, 39, 53, 66, 78, 89, 103, 134, 188, 221, 250, 265, 338, 387, 413, 443, 476, 499, 546, 574, 609, 646, 672, 705, 741, 759, 817, 853, 856, 867, 915, 919, 932, 957, 970, 1010, 1027, 1059, 1067, 1094, 1114, 1134, 1147, 1173, 1222, 1249, 1268, 1275, 1319, 1326, 1342, 1370, 1393, 1404, 1448, 1459, 1477, 1479, 1484, 1487, 1495, 1515, 1534, 1579, 1696, 1717, 3023, 3025, 3044, 3060, 3070, 3107, 3111, 3130, 3138, 3144, 3158, 3214, 3226, 3230, 3256
Zero-point energy: 632.2 kJ/mol
Entropy at 298.15 K (vibrations below 60 cm^-1 counted as 60): 517.7 J/(mol K)
Rotational constants (GHz): 0.986, 0.416, 0.359

## Cc1cnc(F)[nH]1, C4H5FN2

Frequencies (harmonic, cm-1): 148, 196, 277, 343, 452, 481, 621, 641, 696, 733, 831, 995, 1005, 1058, 1070, 1182, 1214, 1282, 1396, 1428, 1492, 1508, 1520, 1613, 1655, 3038, 3099, 3140, 3266, 3680
Zero-point energy: 239.6 kJ/mol
Entropy at 298.15 K (vibrations below 60 cm^-1 counted as 60): 326.1 J/(mol K)
Rotational constants (GHz): 7.072, 2.073, 1.619